**Computed proton affinities (isolated molecules, 298.15 K, machine-learned potential, ±0.02 eV)**

**C=CC1CC(=O)N(O)C1**

| ion formed | atom | proton affinity (eV) |
| --- | --- | --- |
| C=CC1CC(=[OH+])N(O)C1 | O | 9.127 |

**C=CC1CC(=O)N(OC)C1**

| ion formed | atom | proton affinity (eV) |
| --- | --- | --- |
| C=CC1CC(=[OH+])N(OC)C1 | O | 9.368 |

**C=CC1CC(=O)N(S(C)(=O)=O)C1**

| ion formed | atom | proton affinity (eV) |
| --- | --- | --- |
| C=CC1CC(=[OH+])N(S(C)(=O)=O)C1 | O | 9.072 |

**C=CC1CC(=O)N(SC)C1**

| ion formed | atom | proton affinity (eV) |
| --- | --- | --- |
| C=CC1CC(=[OH+])N(SC)C1 | O | 9.404 |
| C=CC1CC(=O)N([SH+]C)C1 | S | 8.704 |

**C=CC1CC(=O)N(c2ccccc2)C1**

| ion formed | atom | proton affinity (eV) |
| --- | --- | --- |
| C=CC1CC(=[OH+])N(c2ccccc2)C1 | O | 9.485 |

**C=CN1CC(C#N)CC1=O**

| ion formed | atom | proton affinity (eV) |
| --- | --- | --- |
| C=CN1CC(C#N)CC1=[OH+] | O | 8.831 |
| C=CN1CC(C#[NH+])CC1=O | N | 8.013 |

**C=CN1CC(C(=O)O)CC1=O**

| ion formed | atom | proton affinity (eV) |
| --- | --- | --- |
| C=CN1CC(C(=O)O)CC1=[OH+] | O | 9.180 |
| C=CN1CC(C(O)=[OH+])CC1=O | O | 8.272 |

**C=CN1CC(C(=O)OC)CC1=O**

| ion formed | atom | proton affinity (eV) |
| --- | --- | --- |
| C=CN1CC(C(=O)OC)CC1=[OH+] | O | 9.268 |
| C=CN1CC(C(=[OH+])OC)CC1=O | O | 8.557 |
| C=CN1CC(C(=O)[OH+]C)CC1=O | O | 7.480 |

**C=CN1CC(C(C)(C)C)CC1=O**

| ion formed | atom | proton affinity (eV) |
| --- | --- | --- |
| C=CN1CC(C(C)(C)C)CC1=[OH+] | O | 9.369 |

**C=CN1CC(C(F)(F)F)CC1=O**

| ion formed | atom | proton affinity (eV) |
| --- | --- | --- |
| C=CN1CC(C(F)(F)F)CC1=[OH+] | O | 8.992 |

**C=CN1CC(C(N)=O)CC1=O**

| ion formed | atom | proton affinity (eV) |
| --- | --- | --- |
| C=CN1CC(C(N)=O)CC1=[OH+] | O | 9.322 |
| C=CN1CC(C(N)=[OH+])CC1=O | O | 8.973 |

**C=CN1CC(C)CC1=O**

| ion formed | atom | proton affinity (eV) |
| --- | --- | --- |
| C=CN1CC(C)CC1=[OH+] | O | 9.285 |